Reaction enthalpies from bond strengths (calculated, isolated molecules, 298.15 K, bond dissociation enthalpies in kcal/mol, ±0.5 kcal/mol)

CSC=CCC(C)=O + hydrogen peroxide, OO → CSC=CO + CC(=O)CO; broken C-C in CSC=CCC(C)=O 96.2, O-O in hydrogen peroxide, OO 50.1; formed C-O in CSC=CO 112.5, C-O in CC(=O)CO 90.4; ΔH 146.3 - 202.9 = -56.6 kcal/mol

CSC=CCCO + water, O → OCO + CC=CSC; broken C-C in CSC=CCCO 69.8, O-H in water, O 118.6; formed C-O in OCO 98.7, C-H in CC=CSC 84.0; ΔH 188.4 - 182.7 = 5.7 kcal/mol

CSC=CCl + methane, C → CSC(C)=CCl + hydrogen, [H][H]; broken C-H in CSC=CCl 103.4, C-H in methane, C 104.7; formed C-C in CSC(C)=CCl 94.0, H-H in hydrogen, [H][H] 104.1; ΔH 208.1 - 198.1 = 10.0 kcal/mol

CSC=CN(C)C + water, O → CN(C)C=CO + methanethiol, CS; broken C-S in CSC=CN(C)C 86.0, O-H in water, O 118.6; formed C-O in CN(C)C=CO 108.6, S-H in methanethiol, CS 86.1; ΔH 204.6 - 194.7 = 9.9 kcal/mol

C[Si](C)(C)C=CCO + water, O → C[Si](C)(C)C=CCOO + hydrogen, [H][H]; broken O-H in C[Si](C)(C)C=CCO 105.3, O-H in water, O 118.6; formed O-O in C[Si](C)(C)C=CCOO 43.4, H-H in hydrogen, [H][H] 104.1; ΔH 223.9 - 147.5 = 76.4 kcal/mol

ClC=CC1CO1 + hydrogen chloride, Cl → ClC=CC1(Cl)CO1 + hydrogen, [H][H]; broken C-H in ClC=CC1CO1 92.2, Cl-H in hydrogen chloride, Cl 103.0; formed C-Cl in ClC=CC1(Cl)CO1 76.8, H-H in hydrogen, [H][H] 104.1; ΔH 195.2 - 180.9 = 14.3 kcal/mol